Calculated deprotonation enthalpies (isolated molecules, 298.15 K, ±0.5 kcal/mol):

Cc1cc(CO)on1:

ion formed: atom | deprotonation enthalpy (kcal/mol)
Cc1cc(C[O-])on1: O | 363.7

C#CCC(=O)ON=C:

C#C[CH-]C(=O)ON=C: C | 348.1
[C-]#CCC(=O)ON=C: C | 369.9

O=C(O)CSCF:

O=C([O-])CSCF: O | 334.6
O=C(O)[CH-]SCF: C | 351.3